Calculated geometry (isolated molecules, Å, at the energy minimum):

C=Cc1ccnc(C)c1OCC, C10H13NO

Rotational constants (GHz): 1.082, 0.924, 0.521

25
C=Cc1ccnc(C)c1OCC
C 0.422 -0.730 -1.090
H -2.000 -0.161 0.424
C 1.601 2.056 1.209
C -0.940 -2.554 -2.088
C 1.147 -0.368 -2.229
H -1.423 0.436 3.370
C -2.007 -0.030 2.580
H -1.405 1.379 1.059
H 1.104 -0.971 -3.125
N 2.095 1.534 -1.111
H 2.513 1.054 -3.066
H 1.927 1.453 2.056
H -3.032 0.333 2.642
C 1.419 1.203 -0.010
C -0.440 -1.916 -1.026
C 0.571 0.088 0.028
C -1.423 0.300 1.231
H -0.753 -2.219 -3.099
C 1.947 0.758 -2.192
H 2.341 2.821 0.995
H 0.666 2.536 1.497
O -0.083 -0.203 1.200
H -2.010 -1.106 2.740
H -1.563 -3.427 -1.965
H -0.675 -2.268 -0.030

N[C@@H]1NC[C@@H]1NS(=O)(=O)c1ccnc2nnccc12, C10H12N6O2S

Rotational constants (GHz): 0.520, 0.275, 0.247

31
N[C@@H]1NC[C@@H]1NS(=O)(=O)c1ccnc2nnccc12
C -2.030 0.288 0.627
C 3.241 0.983 1.253
S 0.358 -0.825 -1.824
H -2.383 -0.370 -1.492
C 0.898 -3.231 1.365
H -2.904 -0.308 0.894
N -1.801 2.833 -1.515
N -0.464 0.489 -1.336
N -2.257 1.752 0.647
O -0.514 -1.807 -2.386
C 2.405 0.471 0.298
C 0.920 -1.489 -0.280
N 3.015 -0.804 2.688
O 1.484 -0.338 -2.553
H 2.214 0.997 -0.624
C 0.463 -2.712 0.116
C 1.824 -0.780 0.562
C 2.174 -1.390 1.787
H -1.170 -0.033 1.213
H 0.541 -4.203 1.685
C -2.476 1.780 -0.806
H -1.149 3.293 -0.894
H -0.219 -3.269 -0.510
C -1.840 0.363 -0.898
H -3.020 2.081 1.222
H -2.436 3.519 -1.891
H -3.523 1.746 -1.115
N 3.532 0.358 2.424
H 3.730 1.937 1.126
H -0.321 1.279 -1.962
N 1.708 -2.609 2.180

O=C(OCOC(F)(F)F)N1CCCCC1, C8H12F3NO3

Rotational constants (GHz): 1.064, 0.354, 0.311

27
O=C(OCOC(F)(F)F)N1CCCCC1
H 0.690 3.208 1.292
H -2.370 -0.926 -2.706
C 0.342 0.899 3.479
H -0.444 -1.657 0.502
C -1.675 -0.806 -1.874
H 1.762 -0.708 -0.042
C 1.046 -0.896 -0.832
C -0.619 0.230 -2.240
C -1.019 -2.139 -1.524
H -0.090 -0.079 -3.145
C 1.034 2.261 1.689
H -1.772 -2.863 -1.212
O 1.203 1.319 0.674
C 0.033 -1.962 -0.433
F -0.665 0.753 4.319
N 0.361 0.347 -1.170
F 0.573 -0.282 2.898
F 1.439 1.199 4.184
H -2.245 -0.434 -1.020
H 0.553 -2.902 -0.244
O -0.432 2.377 -0.491
H 1.987 2.337 2.200
H -0.539 -2.547 -2.419
H 1.593 -1.220 -1.722
O 0.017 1.862 2.601
H -1.054 1.210 -2.407
C 0.292 1.418 -0.355

COC(=O)[C@@H](O)/C=C\C=O, C6H8O4

Rotational constants (GHz): 1.764, 0.948, 0.665

18
COC(=O)[C@@H](O)/C=C\C=O
H -2.533 0.661 -1.848
H -3.022 0.036 -0.247
C 1.128 -1.030 0.681
O 1.887 -1.231 -2.810
O -1.033 0.573 -0.503
H 1.520 0.359 -1.644
O 1.104 0.680 2.340
O -1.456 0.902 1.681
C 1.495 -1.527 -0.507
H 1.038 -1.691 1.535
C 1.642 -0.731 -1.734
C 0.788 0.403 1.003
C -0.697 0.654 0.778
H 1.332 1.087 0.349
C -2.429 0.777 -0.776
H 1.696 -2.584 -0.616
H 0.269 0.890 2.779
H -2.728 1.772 -0.461

CCc1cc(C(C)=O)n[nH]1, C7H10N2O

Rotational constants (GHz): 3.523, 0.713, 0.629

20
CCc1cc(C(C)=O)n[nH]1
H -0.386 3.183 -2.847
N -0.331 -0.139 1.471
H 1.102 -0.969 -1.387
O 0.628 -3.305 0.220
C 0.649 -0.465 -0.553
H -0.817 1.471 -2.807
H 1.504 1.833 -1.934
C 0.167 -1.053 0.636
C 0.177 -2.486 0.997
H -1.454 2.565 -1.585
H -1.426 -2.553 2.407
H -0.469 1.869 1.255
C 0.637 2.045 -1.311
H 0.886 2.926 -0.717
N -0.170 1.016 0.817
C -0.578 2.336 -2.191
H -0.303 -3.941 2.466
H 0.153 -2.346 3.128
C -0.385 -2.867 2.338
C 0.417 0.882 -0.403

COP(OC)OCC(C)C, C6H15O3P

Rotational constants (GHz): 1.783, 0.655, 0.526

25
COP(OC)OCC(C)C
H 2.004 3.326 -1.403
H 2.277 1.573 -1.329
C 1.817 2.378 -1.899
C -0.096 -1.920 0.370
O 0.407 2.162 -2.027
H -0.329 -4.066 0.527
P -0.486 1.700 -0.781
H 0.064 1.777 2.143
H -1.048 -0.606 1.808
O 0.085 2.751 0.316
C -0.304 -3.298 -0.244
H -1.495 2.471 1.643
C -1.187 -1.597 1.381
O 0.306 0.393 -0.200
H -2.168 -1.627 0.901
H 2.222 2.397 -2.906
H -1.254 -3.338 -0.782
H 0.492 -3.548 -0.946
H 0.685 -1.159 -1.491
H 0.873 -1.898 0.875
C -0.413 2.619 1.643
H -1.032 -0.822 -1.225
H -1.189 -2.322 2.194
C -0.052 -0.883 -0.735
H -0.179 3.539 2.169